Computed bonds broken and formed (isolated molecules, 298.15 K, bond dissociation enthalpies in kcal/mol, ±0.6 kcal/mol)

CS(=O)(=O)C1CCCC(C=O)C1 + ClCl (chlorine) → CS(=O)(=O)C1CCC(Cl)C(C=O)C1 + Cl (hydrogen chloride): ΔH -29.6 kcal/mol
  broken: C-H in CS(=O)(=O)C1CCCC(C=O)C1 99.2, Cl-Cl in ClCl (chlorine) 57.8
  formed: C-Cl in CS(=O)(=O)C1CCC(Cl)C(C=O)C1 83.6, H-Cl in Cl (hydrogen chloride) 103.0